Enthalpies of homolysis, computed (gas phase, 298.15 K, ±2 kJ/mol)

C=COC(C=CC1CCC1)c1ccncc1

| bond | radicals formed | enthalpy of homolysis (kJ/mol) |
| --- | --- | --- |
| C-O | C=C[O] + [CH](C=CC1CCC1)c1ccncc1 | 195.8 |
| C-H | C=CO[C](C=CC1CCC1)c1ccncc1 + [H] (hydrogen atom) | 320.6 |
| C-H | C=COC(C=C[C]1CCC1)c1ccncc1 + [H] (hydrogen atom) | 355.3 |
| C-C | C=CO[CH]C=CC1CCC1 + [c]1ccncc1 | 360.9 |
| C-C | C=CO[CH]c1ccncc1 + [CH]=CC1CCC1 | 365.6 |
| C-H | C=COC(C=CC1[CH]CC1)c1ccncc1 + [H] (hydrogen atom) | 420.9 |
| C-H | C=COC(C=CC1C[CH]C1)c1ccncc1 + [H] (hydrogen atom) | 421.4 |
| C-O | [CH]=C (vinyl radical) + [O]C(C=CC1CCC1)c1ccncc1 | 424.8 |
| C-C | [CH]=CC(OC=C)c1ccncc1 + [CH]1CCC1 | 431.9 |
| C-H | C=COC(C=CC1CCC1)c1c[c]ncc1 + [H] (hydrogen atom) | 448.9 |
| C-H | C=COC(C=[C]C1CCC1)c1ccncc1 + [H] (hydrogen atom) | 454.3 |
| C-H | C=[C]OC(C=CC1CCC1)c1ccncc1 + [H] (hydrogen atom) | 458.4 |
| C-H | C=COC([C]=CC1CCC1)c1ccncc1 + [H] (hydrogen atom) | 465.7 |
| C-H | C=COC(C=CC1CCC1)c1[c]cncc1 + [H] (hydrogen atom) | 474.0 |
| C-H | [CH]=COC(C=CC1CCC1)c1ccncc1 + [H] (hydrogen atom) | 476.5 |

CC(C)(C)C1CC(Cl)CCC1=O

| bond | radicals formed | enthalpy of homolysis (kJ/mol) |
| --- | --- | --- |
| C-C | C[C](C)C (tert-butyl radical) + O=C1[CH]CC(Cl)CC1 | 319.2 |
| C-C | [CH3] (methyl radical) + C[C](C)C1CC(Cl)CCC1=O | 355.6 |
| C-Cl | CC(C)(C)C1C[CH]CCC1=O + [Cl] (chlorine atom) | 359.3 |
| C-H | CC(C)(C)[C]1CC(Cl)CCC1=O + [H] (hydrogen atom) | 375.1 |
| C-H | CC(C)(C)C1CC(Cl)C[CH]C1=O + [H] (hydrogen atom) | 388.9 |
| C-H | CC(C)(C)C1C[C](Cl)CCC1=O + [H] (hydrogen atom) | 407.3 |
| C-H | CC(C)(C)C1[CH]C(Cl)CCC1=O + [H] (hydrogen atom) | 407.8 |
| C-H | CC(C)(C)C1CC(Cl)[CH]CC1=O + [H] (hydrogen atom) | 409.0 |
| C-H | [CH2]C(C)(C)C1CC(Cl)CCC1=O + [H] (hydrogen atom) | 425.0 |

CC(=O)NCOC(=O)NCCO

| bond | radicals formed | enthalpy of homolysis (kJ/mol) |
| --- | --- | --- |
| C-C | [CH2]NC(=O)OCNC(C)=O + [CH2]O | 344.0 |
| C-O | [CH2]NC(C)=O + [O]C(=O)NCCO | 366.3 |
| C-C | [CH3] (methyl radical) + O=[C]NCOC(=O)NCCO | 373.6 |
| C-H | CC(=O)NCOC(=O)NC[CH]O + [H] (hydrogen atom) | 389.3 |
| C-H | CC(=O)NCOC(=O)N[CH]CO + [H] (hydrogen atom) | 395.4 |
| C-O | [CH2]CNC(=O)OCNC(C)=O + [OH] (hydroxyl radical) | 402.3 |
| C-H | [CH2]C(=O)NCOC(=O)NCCO + [H] (hydrogen atom) | 411.5 |
| C-H | CC(=O)N[CH]OC(=O)NCCO + [H] (hydrogen atom) | 414.3 |
| C-N | CC(=O)NCOC([NH])=O + [CH2]CO | 414.5 |
| C-N | C[C]=O (acetyl radical) + [NH]COC(=O)NCCO | 414.9 |
| C-N | CC([NH])=O + [CH2]OC(=O)NCCO | 417.9 |
| C-O | CC(=O)NC[O] + O=[C]NCCO | 424.4 |
| C-N | CC(=O)NCO[C]=O + [NH]CCO | 430.3 |
| O-H | CC(=O)NCOC(=O)NCC[O] + [H] (hydrogen atom) | 443.2 |
| N-H | CC(=O)NCOC(=O)[N]CCO + [H] (hydrogen atom) | 454.1 |
| N-H | CC(=O)[N]COC(=O)NCCO + [H] (hydrogen atom) | 463.6 |

COC(=O)CC=NCC1CC1

| bond | radicals formed | enthalpy of homolysis (kJ/mol) |
| --- | --- | --- |
| C-N | COC(=O)CC=[N] + [CH2]C1CC1 | 307.2 |
| C-C | CO[C]=O + [CH2]C=NCC1CC1 | 343.5 |
| C-H | COC(=O)CC=N[CH]C1CC1 + [H] (hydrogen atom) | 351.4 |
| C-C | [CH2]C(=O)OC + [CH]=NCC1CC1 | 358.6 |
| C-H | COC(=O)[CH]C=NCC1CC1 + [H] (hydrogen atom) | 359.5 |
| C-C | [CH2]N=CCC(=O)OC + [CH]1CC1 | 365.8 |
| C-O | [CH3] (methyl radical) + [O]C(=O)CC=NCC1CC1 | 369.6 |
| C-H | COC(=O)C[C]=NCC1CC1 + [H] (hydrogen atom) | 411.9 |
| C-H | [CH2]OC(=O)CC=NCC1CC1 + [H] (hydrogen atom) | 416.5 |
| C-O | C[O] (methoxy radical) + O=[C]CC=NCC1CC1 | 420.0 |
| C-H | COC(=O)CC=NC[C]1CC1 + [H] (hydrogen atom) | 449.9 |
| C-H | COC(=O)CC=NCC1[CH]C1 + [H] (hydrogen atom) | 455.2 |

OCCc1cnn[nH]1

| bond | radicals formed | enthalpy of homolysis (kJ/mol) |
| --- | --- | --- |
| C-C | [CH2]O + [CH2]c1cnn[nH]1 | 325.3 |
| C-H | OC[CH]c1cnn[nH]1 + [H] (hydrogen atom) | 375.9 |
| C-H | O[CH]Cc1cnn[nH]1 + [H] (hydrogen atom) | 403.4 |
| C-O | [OH] (hydroxyl radical) + [CH2]Cc1cnn[nH]1 | 405.6 |
| N-H | OCCC1=CN=N[N]1 + [H] (hydrogen atom) | 444.4 |
| O-H | [O]CCc1cnn[nH]1 + [H] (hydrogen atom) | 444.8 |
| C-C | [CH2]CO + [c]1cnn[nH]1 | 481.9 |
| C-H | OCCc1[c]nn[nH]1 + [H] (hydrogen atom) | 499.6 |

NCCN=CCCl

| bond | radicals formed | enthalpy of homolysis (kJ/mol) |
| --- | --- | --- |
| C-C | [CH2]N + [CH2]N=CCCl | 300.7 |
| C-Cl | [CH2]C=NCCN + [Cl] (chlorine atom) | 302.2 |
| C-N | [CH2]CN + [N]=CCCl | 328.4 |
| C-H | NC[CH]N=CCCl + [H] (hydrogen atom) | 362.3 |
| C-H | NCCN=C[CH]Cl + [H] (hydrogen atom) | 364.5 |
| C-N | [NH2] (amino radical) + [CH2]CN=CCCl | 365.8 |
| C-C | [CH]=NCCN + [CH2]Cl | 368.5 |
| C-H | N[CH]CN=CCCl + [H] (hydrogen atom) | 388.4 |
| C-H | NCCN=[C]CCl + [H] (hydrogen atom) | 416.6 |
| N-H | [NH]CCN=CCCl + [H] (hydrogen atom) | 420.0 |

C#CCC(C=C)OC=C

| bond | radicals formed | enthalpy of homolysis (kJ/mol) |
| --- | --- | --- |
| C-O | C#CC[CH]C=C + C=C[O] | 219.1 |
| C-C | C#C[CH2] + C=C[CH]OC=C | 261.2 |
| C-H | C#CC[C](C=C)OC=C + [H] (hydrogen atom) | 355.9 |
| C-H | C#C[CH]C(C=C)OC=C + [H] (hydrogen atom) | 379.2 |
| C-C | C#CC[CH]OC=C + [CH]=C (vinyl radical) | 411.6 |
| C-O | C#CCC([O])C=C + [CH]=C (vinyl radical) | 424.6 |
| C-H | C#CCC([C]=C)OC=C + [H] (hydrogen atom) | 457.7 |
| C-H | C#CCC(C=C)O[C]=C + [H] (hydrogen atom) | 457.9 |
| C-H | [CH]=CC(CC#C)OC=C + [H] (hydrogen atom) | 467.6 |
| C-H | [CH]=COC(C=C)CC#C + [H] (hydrogen atom) | 471.7 |
| C-C | [C]#C + [CH2]C(C=C)OC=C | 527.4 |
| C-H | [C]#CCC(C=C)OC=C + [H] (hydrogen atom) | 558.3 |

CC(=O)c1nc(C#N)cs1

| bond | radicals formed | enthalpy of homolysis (kJ/mol) |
| --- | --- | --- |
| C-C | [CH3] (methyl radical) + N#Cc1csc([C]=O)n1 | 377.3 |
| C-H | [CH2]C(=O)c1nc(C#N)cs1 + [H] (hydrogen atom) | 400.7 |
| C-C | C[C]=O (acetyl radical) + N#Cc1cs[c]n1 | 414.0 |
| C-H | CC(=O)c1nc(C#N)[c]s1 + [H] (hydrogen atom) | 501.2 |
| C-C | CC(=O)c1n[c]cs1 + [C]#N | 553.9 |